**Bond dissociation enthalpies, computed (isolated molecules, 298.15 K, ±0.02 eV)**

**C=CC=C(C)C(=O)C#N**

bond: radicals formed | bond dissociation enthalpy (eV)
C-C: [CH]=C + [CH]=C(C)C(=O)C#N | 5.117
C-C: C=CC=[C]C(=O)C#N + [CH3] | 4.592
C-C: C=CC=[C]C + N#C[C]=O | 4.376
C-C: C=CC=C(C)[C]=O + [C]#N | 4.657
C-H: [CH]=CC=C(C)C(=O)C#N + [H] | 4.872
C-H: C=[C]C=C(C)C(=O)C#N + [H] | 4.157
C-H: C=C[C]=C(C)C(=O)C#N + [H] | 4.458
C-H: [CH2]C(=CC=C)C(=O)C#N + [H] | 3.800

**c1nsc2c1CC2**

C-H: [c]1nsc2c1CC2 + [H] | 4.794
C-H: [CH]1Cc2sncc21 + [H] | 4.160
C-H: [CH]1Cc2cnsc21 + [H] | 4.019

**O=Cc1ccc(F)o1**

C-C: [CH]=O + Fc1cc[c]o1 | 4.671
C-F: O=Cc1cc[c]o1 + [F] | 5.664
C-H: O=[C]c1ccc(F)o1 + [H] | 3.946
C-H: O=Cc1[c]cc(F)o1 + [H] | 5.236
C-H: O=Cc1c[c]c(F)o1 + [H] | 5.295

**OB(O)C(O)S**

B-O: [OH] + O[B]C(O)S | 6.663
C-B: O[B]O + O[CH]S | 4.194
C-O: OB(O)[CH]S + [OH] | 3.498
C-S: O[CH]B(O)O + [SH] | 2.737
O-H: [O]B(O)C(O)S + [H] | 4.948
C-H: OB(O)[C](O)S + [H] | 3.655
O-H: [O]C(S)B(O)O + [H] | 4.434
S-H: OB(O)C(O)[S] + [H] | 3.708

**CS(=O)(=O)C=CCCO**

C-S: [CH3] + O=[S](=O)C=CCCO | 3.131
C-S: C[S](=O)=O + [CH]=CCCO | 3.538
C-C: [CH]=CS(C)(=O)=O + [CH2]CO | 4.463
C-C: [CH2]C=CS(C)(=O)=O + [CH2]O | 3.172
C-O: [CH2]CC=CS(C)(=O)=O + [OH] | 4.130
C-H: [CH2]S(=O)(=O)C=CCCO + [H] | 4.521
C-H: CS(=O)(=O)[C]=CCCO + [H] | 4.758
C-H: CS(=O)(=O)C=[C]CCO + [H] | 4.535
C-H: CS(=O)(=O)C=C[CH]CO + [H] | 3.793
C-H: CS(=O)(=O)C=CC[CH]O + [H] | 4.044
O-H: CS(=O)(=O)C=CCC[O] + [H] | 4.602

**CCC(=O)NCOC**

C-C: [CH3] + [CH2]C(=O)NCOC | 3.749
C-C: [CH2]C + COCN[C]=O | 3.785
C-N: CC[C]=O + COC[NH] | 4.196
C-N: CCC([NH])=O + [CH2]OC | 4.153
C-O: [CH2]NC(=O)CC + C[O] | 3.595
C-O: CCC(=O)NC[O] + [CH3] | 3.664
C-H: [CH2]CC(=O)NCOC + [H] | 4.416
C-H: C[CH]C(=O)NCOC + [H] | 4.053
N-H: CCC(=O)[N]COC + [H] | 4.699
C-H: CCC(=O)N[CH]OC + [H] | 4.113
C-H: [CH2]OCNC(=O)CC + [H] | 4.195

**O=C(C=CCO)C(F)F**

C-C: O=[C]C(F)F + [CH]=CCO | 4.341
C-C: [CH]=CC(=O)C(F)F + [CH2]O | 4.295
C-O: [CH2]C=CC(=O)C(F)F + [OH] | 3.281
C-C: O=[C]C=CCO + F[CH]F | 3.558
C-F: O=C([CH]F)C=CCO + [F] | 4.676
C-H: O=C([C]=CCO)C(F)F + [H] | 4.841
C-H: O=C(C=[C]CO)C(F)F + [H] | 4.674
C-H: O=C(C=C[CH]O)C(F)F + [H] | 2.913
O-H: [O]CC=CC(=O)C(F)F + [H] | 4.591
C-H: O=C(C=CCO)[C](F)F + [H] | 4.062

**C#CC(=O)C1CC1**

C-C: [C]#C + O=[C]C1CC1 | 5.002
C-C: C#C[C]=O + [CH]1CC1 | 4.135
C-H: [C]#CC(=O)C1CC1 + [H] | 5.727
C-H: C#CC(=O)[C]1CC1 + [H] | 4.564
C-H: C#CC(=O)C1[CH]C1 + [H] | 4.752